Reaction thermochemistry (computed, gas phase, 298.15 K, ±0.7 kcal/mol):

{"reaction": "CC(O)(C#N)c1cccs1 + water, O -> CC(O)(C(N)=O)c1cccs1", "type": "addition of water to the C≡N bond", "reaction_enthalpy_kcal_per_mol": -23.7, "gibbs_energy_of_reaction_kcal_per_mol": -11.9, "log10_k": 8.7}
{"reaction": "CC(O)(C#N)c1cccs1 + methane, C -> hydrogen cyanide, C#N + CC(C)(O)c1cccs1", "type": "exchange of groups with methane", "reaction_enthalpy_kcal_per_mol": 4.0, "gibbs_energy_of_reaction_kcal_per_mol": 3.8, "log10_k": -2.8}
{"reaction": "CC(O)(C#N)c1cccs1 + chlorine, ClCl -> N#CC(O)(CCl)c1cccs1 + hydrogen chloride, Cl", "type": "chlorination of a saturated carbon", "reaction_enthalpy_kcal_per_mol": -26.2, "gibbs_energy_of_reaction_kcal_per_mol": -25.5, "log10_k": 18.7}
{"reaction": "CC(O)(C#N)c1cccs1 + nitric acid, O[N+](=O)[O-] -> CC(O)(C#N)c1sccc1[N+](=O)[O-] + water, O", "type": "nitration of the aromatic ring with nitric acid", "reaction_enthalpy_kcal_per_mol": -26.7, "gibbs_energy_of_reaction_kcal_per_mol": -24.3, "log10_k": 17.8}